Geometry (computed, gas phase, Å, at the energy minimum)

C=CC[C@@H]1C[C@H]1CF, C7H11F:

Rotational constants (GHz): 2.635, 1.594, 1.053

19
C=CC[C@@H]1C[C@H]1CF
H 0.787 -3.253 -1.048
C 1.003 0.230 -1.243
C 1.244 -1.240 -1.425
H -0.285 -2.019 -0.189
C -1.372 0.166 1.813
H -1.349 0.534 2.839
H 1.874 0.674 -0.748
C -0.181 0.607 1.037
H -2.291 0.502 1.331
H 2.072 -1.500 -2.077
H 0.778 0.390 1.490
C -0.232 0.580 -0.462
H 0.956 0.705 -2.228
C 0.539 -2.219 -0.859
F -1.427 -1.225 1.883
C -0.293 1.894 0.260
H -1.164 0.226 -0.887
H 0.579 2.530 0.219
H -1.237 2.418 0.294

CC(C)(C)[N@@]1C[C@H]1CN, C7H16N2:

Rotational constants (GHz): 2.299, 1.294, 1.068

25
CC(C)(C)[N@@]1C[C@H]1CN
H 1.552 2.226 -1.702
H -2.544 -0.869 1.545
H 0.442 0.876 1.532
H 1.515 1.989 0.690
H 0.670 1.094 -2.746
H -1.484 -2.104 -0.439
H -1.762 -0.735 2.959
C -0.618 -1.580 -0.044
C 1.213 1.196 -1.808
N -1.653 -0.625 1.960
H -0.739 -2.560 1.805
H 0.350 -1.184 1.833
C -0.612 -1.526 1.460
H 2.092 0.549 -1.847
N -0.160 -0.547 -0.962
H 0.747 -2.380 -1.644
H 1.926 0.283 0.748
C -0.918 1.702 -0.606
C 0.665 -1.724 -0.788
C 1.094 0.983 0.669
C 0.315 0.808 -0.637
H -1.464 1.616 -1.544
H -0.626 2.743 -0.462
H 1.565 -1.639 -0.188
H -1.570 1.408 0.216